Effects of one substituent, calculated (isolated molecules, 298.15 K, machine-learned potential, ±0.6 kcal/mol):

**Bond dissociation enthalpy**

| substituent | molecule | product | bond dissociation enthalpy (kcal/mol) |
| --- | --- | --- | --- |
| acetyl | CCc1ccccc1C(C)=O | CCc1[c]cccc1C(C)=O + [H] | 112.5 |
| aminomethyl | CCc1ccccc1CN | CCc1[c]cccc1CN + [H] | 112.0 |
| nitro | CCc1ccccc1[N+](=O)[O-] | CCc1[c]cccc1[N+](=O)[O-] + [H] | 113.1 |
| tert-butyl | CCc1ccccc1C(C)(C)C | CCc1[c]cccc1C(C)(C)C + [H] | 111.6 |
| bromo | CCc1ccccc1Br | CCc1[c]cccc1Br + [H] | 112.4 |
| cyclopropyl | CCc1ccccc1C1CC1 | CCc1[c]cccc1C1CC1 + [H] | 112.0 |
| carbamoyl | CCc1ccccc1C(N)=O | CCc1[c]cccc1C(N)=O + [H] | 112.6 |
| cyano | CCc1ccccc1C#N | CCc1[c]cccc1C#N + [H] | 113.1 |

| substituent | molecule | product | bond dissociation enthalpy (kcal/mol) |
| --- | --- | --- | --- |
| 4-fluorophenyl | O=[N+]([O-])c1ccc(C[SiH2]c2ccc(F)cc2)cc1 | O=[N+]([O-])c1ccc(C[SiH]c2ccc(F)cc2)cc1 + [H] | 92.1 |
| hydroxy | O=[N+]([O-])c1ccc(C[SiH2]O)cc1 | O=[N+]([O-])c1ccc(C[SiH]O)cc1 + [H] | 93.6 |
| bromo | O=[N+]([O-])c1ccc(C[SiH2]Br)cc1 | O=[N+]([O-])c1ccc(C[SiH]Br)cc1 + [H] | 91.4 |
| aminomethyl | NC[SiH2]Cc1ccc([N+](=O)[O-])cc1 | NC[SiH]Cc1ccc([N+](=O)[O-])cc1 + [H] | 92.8 |
| carbamoyl | NC(=O)[SiH2]Cc1ccc([N+](=O)[O-])cc1 | NC(=O)[SiH]Cc1ccc([N+](=O)[O-])cc1 + [H] | 91.1 |
| H | O=[N+]([O-])c1ccc(C[SiH3])cc1 | O=[N+]([O-])c1ccc(C[SiH2])cc1 + [H] | 92.3 |

**Hydration of the carbonyl group with O**

| substituent | molecule | product | reaction enthalpy (kcal/mol) |
| --- | --- | --- | --- |
| chloro | O=C(CCl)CC(F)(F)F | OC(O)(CCl)CC(F)(F)F | -8.6 |
| carbamoyl | NC(=O)CC(=O)CC(F)(F)F | NC(=O)CC(O)(O)CC(F)(F)F | -9.9 |
| 2-furyl | O=C(Cc1ccco1)CC(F)(F)F | OC(O)(Cc1ccco1)CC(F)(F)F | -7.2 |
| cyano | N#CCC(=O)CC(F)(F)F | N#CCC(O)(O)CC(F)(F)F | -8.5 |
| ethyl | CCCC(=O)CC(F)(F)F | CCCC(O)(O)CC(F)(F)F | -5.5 |
| methyl | CCC(=O)CC(F)(F)F | CCC(O)(O)CC(F)(F)F | -5.7 |
| phenyl | O=C(Cc1ccccc1)CC(F)(F)F | OC(O)(Cc1ccccc1)CC(F)(F)F | -7.3 |
| tert-butyl | CC(C)(C)CC(=O)CC(F)(F)F | CC(C)(C)CC(O)(O)CC(F)(F)F | -3.5 |